Conformers (computed, gas phase, atoms numbered as in the SMILES, hydrogens last, machine-learned potential, ±0.4 kJ/mol)

**N#C[C@@H](CF)Cc1ccc(F)cc1**

{"conformer": "1", "shape": "C2-C3-C4-F5 -178°; C2-C3-C6-C7 -65°; C3-C6-C7-C8 84°", "energy_above_the_lowest_kj_per_mol": 0.00}
{"conformer": "2", "shape": "C2-C3-C4-F5 -175°; C2-C3-C6-C7 66°; C3-C6-C7-C8 89°", "energy_above_the_lowest_kj_per_mol": 2.37}
{"conformer": "3", "shape": "C2-C3-C4-F5 67°; C2-C3-C6-C7 175°; C3-C6-C7-C8 -81°", "energy_above_the_lowest_kj_per_mol": 3.31}
{"conformer": "4", "shape": "C2-C3-C4-F5 67°; C2-C3-C6-C7 64°; C3-C6-C7-C8 -87°", "energy_above_the_lowest_kj_per_mol": 6.10}
{"conformer": "5", "shape": "C2-C3-C4-F5 -66°; C2-C3-C6-C7 -69°; C3-C6-C7-C8 79°", "energy_above_the_lowest_kj_per_mol": 6.89}

**COC(CB(O)O)(OC)C(C)C**

{"conformer": "1", "shape": "C1-O2-C3-C4 52°; O2-C3-C4-B5 -78°; C3-C4-B5-O6 147°; C4-B5-O6-H18 176°; C4-B5-O7-H19 6°; hydrogen bond O7-H···O8 1.87 Å", "energy_above_the_lowest_kj_per_mol": 0.00}
{"conformer": "2", "shape": "C1-O2-C3-C4 178°; O2-C3-C4-B5 51°; C3-C4-B5-O6 -42°; C4-B5-O6-H18 8°; C4-B5-O7-H19 176°; hydrogen bond O6-H···O2 1.92 Å", "energy_above_the_lowest_kj_per_mol": 0.84}
{"conformer": "3", "shape": "C1-O2-C3-C4 178°; O2-C3-C4-B5 53°; C3-C4-B5-O6 -43°; C4-B5-O6-H18 7°; C4-B5-O7-H19 -3°; hydrogen bond O6-H···O2 1.93 Å", "energy_above_the_lowest_kj_per_mol": 11.94}

**C[S@@](=O)[C@@H](C#N)Cc1ccco1**

{"conformer": "1", "shape": "C1-S2-C4-C5 65°; S2-C4-C7-C8 175°; C4-C7-C8-C9 115°", "energy_above_the_lowest_kj_per_mol": 0.00}
{"conformer": "2", "shape": "C1-S2-C4-C5 69°; S2-C4-C7-C8 -62°; C4-C7-C8-C9 96°", "energy_above_the_lowest_kj_per_mol": 0.74}
{"conformer": "3", "shape": "C1-S2-C4-C5 65°; S2-C4-C7-C8 167°; C4-C7-C8-C9 -103°", "energy_above_the_lowest_kj_per_mol": 2.09}
{"conformer": "4", "shape": "C1-S2-C4-C5 63°; S2-C4-C7-C8 -68°; C4-C7-C8-C9 -90°", "energy_above_the_lowest_kj_per_mol": 3.40}
{"conformer": "5", "shape": "C1-S2-C4-C5 149°; S2-C4-C7-C8 73°; C4-C7-C8-C9 -118°", "energy_above_the_lowest_kj_per_mol": 6.01}

**OCC[C@@H](Nc1ccccn1)n1ncc(C(F)(F)F)n1**

{"conformer": "1", "shape": "H21-O1-C2-C3 83°; O1-C2-C3-C4 -55°; C2-C3-C4-N5 -173°; C3-C4-N5-C6 -172°; C4-N5-C6-C7 -166°; hydrogen bond O1-H···N20 2.27 Å", "energy_above_the_lowest_kj_per_mol": 0.00}
{"conformer": "2", "shape": "H21-O1-C2-C3 55°; O1-C2-C3-C4 -71°; C2-C3-C4-N5 66°; C3-C4-N5-C6 -173°; C4-N5-C6-C7 -160°", "energy_above_the_lowest_kj_per_mol": 3.81}
{"conformer": "3", "shape": "H21-O1-C2-C3 -176°; O1-C2-C3-C4 -176°; C2-C3-C4-N5 -179°; C3-C4-N5-C6 -175°; C4-N5-C6-C7 -163°", "energy_above_the_lowest_kj_per_mol": 10.76}
{"conformer": "4", "shape": "H21-O1-C2-C3 -70°; O1-C2-C3-C4 -63°; C2-C3-C4-N5 173°; C3-C4-N5-C6 -174°; C4-N5-C6-C7 -162°", "energy_above_the_lowest_kj_per_mol": 11.68}
{"conformer": "5", "shape": "H21-O1-C2-C3 177°; O1-C2-C3-C4 176°; C2-C3-C4-N5 66°; C3-C4-N5-C6 -172°; C4-N5-C6-C7 -162°", "energy_above_the_lowest_kj_per_mol": 12.03}